## Conformers, computed (gas phase, atoms numbered as in the SMILES, hydrogens last, ±0.4 kJ/mol)

### CS/C(=C/[C@H]1CO1)C1CC1

| conformer | shape | energy above the lowest (kJ/mol) |
| --- | --- | --- |
| 1 | C1-S2-C3-C4 139°; C3-C4-C5-C6 155°; S2-C3-C8-C9 -115° | 0.0 |
| 2 | C1-S2-C3-C4 140°; C3-C4-C5-C6 159°; S2-C3-C8-C9 -120° | 0.1 |
| 3 | C1-S2-C3-C4 -136°; C3-C4-C5-C6 149°; S2-C3-C8-C9 114° | 0.6 |
| 4 | C1-S2-C3-C4 138°; C3-C4-C5-C6 76°; S2-C3-C8-C9 -116° | 9.6 |

### CS/C(=C\[C@H]1CO1)C1CC1

| conformer | shape | energy above the lowest (kJ/mol) |
| --- | --- | --- |
| 1 | C1-S2-C3-C4 150°; C3-C4-C5-C6 141°; S2-C3-C8-C9 -143° | 0.0 |
| 2 | C1-S2-C3-C4 -70°; C3-C4-C5-C6 140°; S2-C3-C8-C9 -38° | 0.1 |
| 3 | C1-S2-C3-C4 -156°; C3-C4-C5-C6 161°; S2-C3-C8-C9 144° | 2.2 |
| 4 | C1-S2-C3-C4 -152°; C3-C4-C5-C6 67°; S2-C3-C8-C9 -92° | 5.2 |
| 5 | C1-S2-C3-C4 60°; C3-C4-C5-C6 172°; S2-C3-C8-C9 -85° | 5.7 |